Geometry of COCC(OC)(OC)N(C)C, C7H17NO3, computed (gas phase, Å, at the energy minimum)

28
COCC(OC)(OC)N(C)C C7H17NO3
O -0.0499 -0.5640 -1.2004
H 1.9950 -1.8473 1.5366
C -2.6740 0.3283 -0.6222
H 1.9547 -1.1332 -0.0789
H -0.5412 1.8616 0.9460
C -0.3294 -1.9456 -1.4014
H 0.2872 -2.5752 -0.7625
C -0.4112 -0.0696 0.0583
H 2.2441 -0.1022 1.3261
C -0.0975 -0.4159 2.4511
O 1.2436 1.7779 0.0217
H 2.8160 2.2334 -1.1535
H -0.1033 -2.1413 -2.4455
C 1.8230 1.8076 -1.2685
H 1.8944 0.8115 -1.7040
H 0.3667 0.5382 2.7363
N 0.2481 -0.8215 1.0997
H -2.8232 1.3903 -0.4206
O -1.7865 -0.2667 0.3095
H -0.6297 1.8891 -0.8253
H -1.3771 -2.1644 -1.2012
C 1.6901 -0.9718 0.9621
H -1.1746 -0.3377 2.5540
H -3.6239 -0.1859 -0.5062
H -2.3187 0.2015 -1.6453
H 1.2363 2.4422 -1.9393
H 0.2623 -1.1790 3.1403
C -0.1210 1.4398 0.0329

Rotational constants (GHz): 1.202, 0.995, 0.878